Heats of reaction, computed (isolated molecules, 298.15 K, ±0.03 eV)

reaction: heat of reaction (eV) | ΔG (eV)
O=CC(O)C(O)C1CCC1 + C → C=O + CC(O)C(O)C1CCC1: 0.480 | 0.424
O=CC(O)C(O)C1CCC1 + CO → COC(O)C(O)C(O)C1CCC1: -0.607 | -0.001